Relaxed molecules, computed positions (Å). Atoms in the order of the SMILES, hydrogens last

atom x y z
C1 3.233 1.157 -0.266
C2 2.419 0.619 0.441
C3 1.415 -0.040 1.286
O4 1.093 -1.343 0.845
C5 0.469 -1.359 -0.429
C6 -0.825 -0.669 -0.444
C7 -1.882 -0.088 -0.451
C8 -3.165 0.609 -0.466
H9 3.958 1.631 -0.881
H10 0.517 0.582 1.331
H11 1.805 -0.157 2.294
H12 0.336 -2.411 -0.671
H13 1.130 -0.915 -1.178
H14 -3.970 -0.055 -0.160
H15 -3.145 1.458 0.214
H16 -3.387 0.980 -1.464

Bonds of each atom but hydrogen, with their lengths:
C1: C2 1.205, H9 1.062
C2: C1 1.205, C3 1.468
C3: C2 1.468, O4 1.413, H10 1.093, H11 1.087
O4: C3 1.413, C5 1.419
C5: O4 1.419, C6 1.467, H12 1.088, H13 1.093
C6: C5 1.467, C7 1.206
C7: C6 1.206, C8 1.460
C8: C7 1.460, H14 1.087, H15 1.088, H16 1.088

Triple bonds: C1#C2, C6#C7

SMILES: C#CCOCC#CC


atom x y z
C1 0.141 0.054 2.735
C2 0.156 1.270 2.181
N3 -0.032 1.576 0.836
C4 -0.591 0.566 -0.048
C5 -1.105 1.242 -1.288
C6 -2.383 1.218 -1.660
C7 0.450 -0.461 -0.407
C8 0.257 -1.776 -0.723
C9 1.463 -2.437 -1.086
C10 2.542 -1.603 -1.038
S11 2.104 -0.021 -0.547
H12 0.347 -0.043 3.789
H13 -0.037 -0.847 2.169
H14 0.367 2.141 2.787
H15 -0.438 2.486 0.691
H16 -1.422 0.040 0.439
H17 -0.361 1.756 -1.887
H18 -2.714 1.707 -2.564
H19 -3.127 0.699 -1.071
H20 -0.713 -2.250 -0.696
H21 1.524 -3.479 -1.360
H22 3.572 -1.837 -1.248

Bonds of each atom but hydrogen, with their lengths:
C1: C2 1.336, H12 1.078, H13 1.079
C2: C1 1.336, N3 1.392, H14 1.082
N3: C2 1.392, C4 1.454, H15 1.007
C4: N3 1.454, C5 1.503, C7 1.506, H16 1.097
C5: C4 1.503, C6 1.331, H17 1.085
C6: C5 1.331, H18 1.080, H19 1.082
C7: C4 1.506, C8 1.366, S11 1.717
C8: C7 1.366, C9 1.422, H20 1.080
C9: C8 1.422, C10 1.365, H21 1.079
C10: C9 1.365, S11 1.713, H22 1.077
S11: C7 1.717, C10 1.713

Double bonds: C1=C2, C5=C6
Aromatic bonds: C7:C8, C7:S11, C8:C9, C9:C10, C10:S11

SMILES: C=CN[C@@H](C=C)c1cccs1


atom x y z
C1 -0.392 -3.013 -2.587
O2 -0.444 -2.258 -1.400
C3 -0.970 -0.969 -1.631
C4 -0.979 -0.195 -0.322
C5 -1.743 1.089 -0.499
C6 -1.180 2.301 -0.490
C7 0.294 2.513 -0.323
C8 1.065 1.218 -0.544
C9 0.439 0.048 0.222
C10 0.441 0.264 1.747
C11 0.004 -0.995 2.494
C12 1.819 0.681 2.258
H13 -1.392 -3.156 -3.009
H14 0.236 -2.524 -3.339
H15 0.034 -3.981 -2.340
H16 -0.367 -0.447 -2.386
H17 -1.990 -1.048 -2.027
H18 -1.532 -0.820 0.381
H19 -2.815 1.006 -0.643
H20 -1.807 3.178 -0.603
H21 0.491 2.913 0.678
H22 0.636 3.279 -1.021
H23 2.113 1.343 -0.271
H24 1.053 0.985 -1.611
H25 1.027 -0.853 0.026
H26 -0.270 1.064 1.983
H27 -1.018 -1.289 2.265
H28 0.657 -1.832 2.241
H29 0.065 -0.835 3.570
H30 1.819 0.739 3.346
H31 2.571 -0.056 1.964
H32 2.131 1.651 1.876

Bonds of each atom but hydrogen, with their lengths:
C1: O2 1.408, H13 1.095, H14 1.095, H15 1.086
O2: C1 1.408, C3 1.411
C3: O2 1.411, C4 1.521, H16 1.098, H17 1.097
C4: C3 1.521, C5 1.505, C9 1.538, H18 1.091
C5: C4 1.505, C6 1.336, H19 1.085
C6: C5 1.336, C7 1.499, H20 1.084
C7: C6 1.499, C8 1.523, H21 1.096, H22 1.091
C8: C7 1.523, C9 1.532, H23 1.090, H24 1.092
C9: C4 1.538, C8 1.532, C10 1.540, H25 1.094
C10: C9 1.540, C11 1.528, C12 1.528, H26 1.096
C11: C10 1.528, H27 1.088, H28 1.091, H29 1.090
C12: C10 1.528, H30 1.090, H31 1.093, H32 1.088

Double bond: C5=C6

SMILES: COC[C@@H]1C=CCC[C@H]1C(C)C


atom x y z
N1 3.760 -0.530 0.103
C2 3.107 -0.156 -0.775
C3 2.230 0.320 -1.844
C4 0.788 0.422 -1.360
C5 -0.142 0.778 -2.508
O6 -0.090 0.369 -3.640
N7 -1.083 1.656 -2.009
C8 -0.838 2.071 -0.709
O9 -1.551 2.803 -0.072
C10 0.497 1.473 -0.283
C11 0.491 1.000 1.176
C12 -0.336 -0.238 1.396
C13 0.278 -1.489 1.468
C14 -0.480 -2.644 1.626
C15 -1.866 -2.562 1.713
C16 -2.486 -1.319 1.649
C17 -1.727 -0.165 1.493
H18 2.284 -0.367 -2.687
H19 2.591 1.290 -2.186
H20 0.459 -0.559 -1.006
H21 -1.867 1.985 -2.549
H22 1.217 2.293 -0.375
H23 1.519 0.810 1.483
H24 0.110 1.823 1.781
H25 1.358 -1.555 1.407
H26 0.011 -3.606 1.685
H27 -2.456 -3.459 1.837
H28 -3.562 -1.247 1.728
H29 -2.214 0.801 1.454

Bonds of each atom but hydrogen, with their lengths:
N1: C2 1.156
C2: N1 1.156, C3 1.462
C3: C2 1.462, C4 1.524, H18 1.089, H19 1.090
C4: C3 1.524, C5 1.520, C10 1.533, H20 1.094
C5: C4 1.520, O6 1.205, N7 1.380
O6: C5 1.205
N7: C5 1.380, C8 1.386, H21 1.007
C8: N7 1.386, O9 1.204, C10 1.524
O9: C8 1.204
C10: C4 1.533, C8 1.524, C11 1.534, H22 1.095
C11: C10 1.534, C12 1.505, H23 1.090, H24 1.090
C12: C11 1.505, C13 1.395, C17 1.396
C13: C12 1.395, C14 1.391, H25 1.084
C14: C13 1.391, C15 1.391, H26 1.082
C15: C14 1.391, C16 1.391, H27 1.081
C16: C15 1.391, C17 1.390, H28 1.081
C17: C12 1.396, C16 1.390, H29 1.083

Double bonds: C5=O6, C8=O9
Triple bond: N1#C2
Aromatic bonds: C12:C13, C12:C17, C13:C14, C14:C15, C15:C16, C16:C17

SMILES: N#CC[C@@H]1C(=O)NC(=O)[C@H]1Cc1ccccc1


atom x y z
C1 -0.089 2.484 -0.811
C2 0.961 2.103 -0.085
O3 1.041 1.079 0.803
C4 -0.157 0.398 1.123
C5 -0.532 -0.652 0.112
C6 0.238 -1.036 -0.910
Si7 -0.278 -2.354 -2.107
C8 0.070 -0.256 2.467
F9 0.119 0.701 3.462
H10 -1.039 1.975 -0.798
H11 0.023 3.340 -1.455
H12 1.911 2.614 -0.141
H13 -0.970 1.124 1.228
H14 -1.499 -1.119 0.280
H15 1.190 -0.527 -1.031
H16 -1.581 -2.895 -1.676
H17 -0.403 -1.802 -3.471
H18 0.719 -3.443 -2.145
H19 1.017 -0.792 2.458
H20 -0.745 -0.942 2.697

Bonds of each atom but hydrogen, with their lengths:
C1: C2 1.332, H10 1.078, H11 1.077
C2: C1 1.332, O3 1.358, H12 1.080
O3: C2 1.358, C4 1.415
C4: O3 1.415, C5 1.505, C8 1.512, H13 1.095
C5: C4 1.505, C6 1.336, H14 1.087
C6: C5 1.336, Si7 1.854, H15 1.086
Si7: C6 1.854, H16 1.475, H17 1.477, H18 1.477
C8: C4 1.512, F9 1.381, H19 1.088, H20 1.090
F9: C8 1.381

Double bonds: C1=C2, C5=C6

SMILES: C=CO[C@@H](/C=C/[SiH3])CF


atom x y z
C1 4.163 -0.469 -1.038
C2 2.920 -0.649 -1.479
C3 1.721 -0.100 -0.782
C4 0.980 0.933 -1.631
C5 -0.259 1.440 -0.948
C6 -0.183 2.480 -0.023
C7 -1.311 2.893 0.675
C8 -2.532 2.263 0.461
C9 -2.622 1.229 -0.463
C10 -1.491 0.826 -1.166
O11 0.817 -1.207 -0.548
C12 0.230 -1.274 0.657
O13 0.480 -0.535 1.580
C14 -0.783 -2.384 0.708
C15 -1.408 -2.507 2.086
O16 -2.132 -1.347 2.443
H17 5.014 -0.850 -1.583
H18 4.358 0.066 -0.119
H19 2.734 -1.194 -2.398
H20 1.996 0.328 0.180
H21 0.725 0.473 -2.588
H22 1.672 1.753 -1.832
H23 0.770 2.965 0.156
H24 -1.236 3.701 1.388
H25 -3.409 2.577 1.010
H26 -3.567 0.735 -0.633
H27 -1.561 0.019 -1.886
H28 -0.296 -3.314 0.408
H29 -1.550 -2.165 -0.037
H30 -0.633 -2.726 2.825
H31 -2.121 -3.328 2.090
H32 -1.489 -0.632 2.486

Bonds of each atom but hydrogen, with their lengths:
C1: C2 1.331, H17 1.080, H18 1.081
C2: C1 1.331, C3 1.492, H19 1.085
C3: C2 1.492, C4 1.529, O11 1.448, H20 1.088
C4: C3 1.529, C5 1.503, H21 1.092, H22 1.092
C5: C4 1.503, C6 1.394, C10 1.394
C6: C5 1.394, C7 1.389, H23 1.084
C7: C6 1.389, C8 1.391, H24 1.080
C8: C7 1.391, C9 1.390, H25 1.081
C9: C8 1.390, C10 1.391, H26 1.080
C10: C5 1.394, C9 1.391, H27 1.084
O11: C3 1.448, C12 1.342
C12: O11 1.342, O13 1.209, C14 1.504
O13: C12 1.209
C14: C12 1.504, C15 1.518, H28 1.092, H29 1.091
C15: C14 1.518, O16 1.413, H30 1.093, H31 1.087
O16: C15 1.413, H32 0.963

Double bonds: C1=C2, C12=O13
Aromatic bonds: C5:C6, C5:C10, C6:C7, C7:C8, C8:C9, C9:C10

SMILES: C=C[C@@H](Cc1ccccc1)OC(=O)CCO


atom x y z
N1 -0.719 -2.382 2.056
C2 -0.032 -2.431 0.763
C3 1.277 -1.664 0.832
C4 1.074 -0.190 1.168
C5 2.386 0.532 1.361
O6 3.476 0.031 1.216
C7 0.261 0.548 0.130
C8 -1.047 0.952 0.387
C9 -1.801 1.604 -0.581
C10 -1.261 1.873 -1.838
N11 -1.991 2.586 -2.791
C12 0.052 1.473 -2.102
C13 0.796 0.821 -1.130
H14 -0.194 -2.909 2.743
H15 -1.626 -2.823 1.990
H16 -0.686 -1.968 0.023
H17 0.172 -3.452 0.422
H18 1.801 -1.748 -0.122
H19 1.933 -2.112 1.582
H20 0.537 -0.112 2.118
H21 2.290 1.597 1.638
H22 -1.485 0.739 1.353
H23 -2.815 1.912 -0.358
H24 -1.709 2.412 -3.741
H25 -2.990 2.508 -2.688
H26 0.490 1.683 -3.070
H27 1.811 0.520 -1.358

Bonds of each atom but hydrogen, with their lengths:
N1: C2 1.465, H14 1.013, H15 1.011
C2: N1 1.465, C3 1.519, H16 1.091, H17 1.096
C3: C2 1.519, C4 1.525, H18 1.092, H19 1.092
C4: C3 1.525, C5 1.510, C7 1.511, H20 1.094
C5: C4 1.510, O6 1.208, H21 1.105
O6: C5 1.208
C7: C4 1.511, C8 1.393, C13 1.396
C8: C7 1.393, C9 1.389, H22 1.082
C9: C8 1.389, C10 1.394, H23 1.083
C10: C9 1.394, N11 1.396, C12 1.398
N11: C10 1.396, H24 1.006, H25 1.007
C12: C10 1.398, C13 1.387, H26 1.083
C13: C7 1.396, C12 1.387, H27 1.083

Double bond: C5=O6
Aromatic bonds: C7:C8, C7:C13, C8:C9, C9:C10, C10:C12, C12:C13

SMILES: NCC[C@@H](C=O)c1ccc(N)cc1